**Calculated geometry (isolated molecules, Å, at the energy minimum)**

21
C8H9F3O
H 1.4675 2.1709 0.1484
H 1.3711 0.6923 1.1191
H -0.7983 1.4483 2.0785
F -0.7722 -3.4825 -0.9606
H -0.2867 3.0845 1.6514
C -0.6157 -0.5547 -0.2739
F 1.3381 -3.7326 -0.5743
C -0.1820 0.8795 -0.5194
C 0.2658 -2.9943 -0.2660
H -1.2217 2.8084 -0.6332
C -0.4172 2.0738 1.2739
C 1.6641 -1.1912 -1.0070
H -0.9420 -0.6675 0.7637
F -0.0174 -3.2187 1.0262
H -2.2574 1.5482 0.0582
H -1.4729 -0.7919 -0.9078
C 0.7904 1.4249 0.5599
O 2.6904 -0.8417 -1.4132
C 0.4853 -1.5539 -0.5403
H 0.1426 0.9943 -1.5549
C -1.2317 1.9038 -0.0286
SMILES: O=C=C(CC1CCC1)C(F)(F)F

21
C8H10F2O
H -1.6786 1.1995 0.1125
H 0.6620 3.1073 0.6365
H -0.7462 3.4608 -0.3796
C -0.0724 2.6775 -0.0423
H 0.8223 -1.1355 -1.4148
C 0.0077 -0.7427 -0.8035
O -2.6572 -2.0435 1.0733
H 1.2612 0.4539 0.4710
H 1.6216 2.0400 -1.4159
H -0.0197 1.7089 -2.0044
C 0.3963 0.5839 -0.1802
H -0.8407 -0.5887 -1.4731
C -0.6974 1.3947 0.5505
C 0.6056 1.7967 -1.1145
C -0.3423 -1.7995 0.2240
C 0.6979 -2.6974 0.7807
H 0.3198 -3.3979 1.5229
C -1.5696 -1.9304 0.6842
H -0.7668 1.3066 1.6323
F 1.2905 -3.4164 -0.2148
F 1.7060 -1.9779 1.3553
SMILES: O=C=C(CC1CCC1)C(F)F

23
C9H12O2
C 1.1495 -2.0031 0.5959
C 0.6314 -0.8037 0.4562
H -2.1854 -0.2644 -2.5247
H -0.8613 -2.5995 -1.0489
H -0.2289 -1.8398 -2.5249
H -2.0771 0.8282 -0.2669
C 0.9465 0.2800 1.4582
H 2.6056 1.2103 0.3451
H -2.1141 -0.7810 0.4984
C 1.6618 1.4426 0.8278
C -2.1477 -0.9523 -1.6821
H 1.5589 -0.1156 2.2702
H -3.0406 -1.5718 -1.6864
C -1.7868 -0.2142 -0.3739
H 0.1023 0.2945 -1.2937
H 0.7456 2.9842 2.1005
C -0.7789 -1.6634 -1.6034
C -0.3001 -0.5185 -0.6864
C 1.4416 2.8110 1.2890
H 2.2166 3.5545 1.1582
H 0.0156 0.6499 1.8973
O 1.6029 -3.0721 0.7184
O 0.8427 2.3442 0.0761
SMILES: O=C=C(C[C@@H]1CO1)C1CCC1

23
C11H9ClO2
O -3.2729 0.5830 -0.2572
C -0.7157 0.4914 -2.2990
H -2.7374 2.0502 1.1598
H -0.4346 2.3505 0.3492
C -0.3620 0.7482 -1.0501
H 1.3613 -1.0035 -2.2412
C -2.5361 -0.0939 0.7674
C 2.6836 -1.5959 0.8038
H -1.4972 2.5652 -1.0201
C 2.4836 -1.6939 -0.5685
C 1.9080 -0.7410 1.5692
C 1.4993 -0.9269 -1.1697
H 2.0698 -0.6750 2.6349
O -1.0108 0.2771 -3.4004
C -1.1230 1.8226 -0.3137
H 0.3104 0.6699 1.5708
C -2.3038 1.3202 0.4834
Cl 3.9136 -2.5506 1.5598
H -1.8289 -0.8277 0.4042
C 0.6947 -0.0573 -0.4204
H -3.1176 -0.3729 1.6364
C 0.9181 0.0208 0.9567
H 3.0979 -2.3605 -1.1553
SMILES: O=C=C(C[C@@H]1CO1)c1ccc(Cl)cc1

16
C6H6O4
O 0.0997 1.8670 -2.8137
C -1.7755 0.8360 1.1750
O 1.5954 -2.5988 0.0572
H -0.7039 -1.4298 -0.3507
O -2.4697 -0.0405 0.7228
H 0.2950 1.2129 1.3218
C -0.0924 0.5946 -0.6949
H -0.5900 2.3922 0.3895
H -2.0554 1.3452 2.1147
O 1.9549 -0.5604 0.9119
H 2.3294 -2.7873 0.6554
H 0.3787 -1.2503 -1.7069
C 1.3344 -1.2828 0.1769
C -0.4854 1.3183 0.5618
C 0.0107 1.2679 -1.8194
C 0.1741 -0.8841 -0.7014
SMILES: O=C=C(CC=O)CC(=O)O

17
C6H6O5
C 0.1873 -1.0516 0.4533
O 0.4635 -1.3728 2.7569
H -2.2391 2.7179 -1.1575
C -1.0513 1.2809 -1.1079
C -1.0005 -1.6297 0.6054
C 0.4152 0.9619 -1.0412
H 0.1594 -1.0722 -1.6852
O -1.9388 0.4679 -1.1732
H 1.7241 -0.7303 -0.9497
H 0.8732 1.3369 -1.9586
C 1.0158 -0.8628 1.6313
H 0.8624 1.5214 -0.2196
C 0.6558 -0.5318 -0.8820
O 2.0876 -0.3055 1.6240
O -2.0198 -2.1474 0.7335
H 1.0868 -1.1889 3.4695
O -1.2817 2.6061 -1.0990
SMILES: O=C=C(CCC(=O)O)C(=O)O